**Conformers, computed (isolated molecules, atoms numbered as in the SMILES, hydrogens last, ±0.4 kJ/mol)**

CS(=O)(=O)C(F)(F)C1CC1

| conformer | shape | relative energy (kJ/mol) |
| --- | --- | --- |
| 1 | C1-S2-C5-F6 -62°; S2-C5-C8-C9 83° | 0.0 |
| 2 | C1-S2-C5-F6 167°; S2-C5-C8-C9 92° | 9.1 |
| 3 | C1-S2-C5-F6 172°; S2-C5-C8-C9 -150° | 13.0 |

FC(F)(F)[C@H]1CCCNC[C@H]2CCCCCC[C@H]21

| conformer | shape | relative energy (kJ/mol) |
| --- | --- | --- |
| 1 | F1-C2-C5-C6 174° | 0.0 |
| 2 | F1-C2-C5-C6 177° | 5.7 |
| 3 | F1-C2-C5-C6 59° | 13.3 |
| 4 | F1-C2-C5-C6 164° | 19.6 |
| 5 | F1-C2-C5-C6 164° | 26.5 |

FC(F)(F)[C@H]1CCCNC[C@@H]2CCCCCC[C@H]21

| conformer | shape | relative energy (kJ/mol) |
| --- | --- | --- |
| 1 | F1-C2-C5-C6 61° | 0.0 |
| 2 | F1-C2-C5-C6 -55° | 1.3 |
| 3 | F1-C2-C5-C6 -62° | 1.8 |
| 4 | F1-C2-C5-C6 -55° | 5.8 |
| 5 | F1-C2-C5-C6 -73° | 7.4 |